## Computed enthalpies of isomers (isolated molecules, 298.15 K)

### C14H25F2N3 (±0.3 kcal/mol)

isomer	enthalpy above the lowest of these (kcal/mol)
CN[C@@H]1NCCCC[C@@H]2C[C@@H]3CC[C@H]3N(C(F)F)[C@H]21	9.5
CN[C@@H]1NCCCC[C@@H]2C[C@H]3CC[C@@H]3N(C(F)F)[C@@H]21	7.2
CN[C@@H]1NCCCC[C@@H]2C[C@@H]3CC[C@@H]3N(C(F)F)[C@H]21	1.3
CN[C@@H]1NCCCC[C@@H]2C[C@H]3CC[C@H]3N(C(F)F)[C@@H]21	0.0

### C16H16N4 (±0.9 kcal/mol)

isomer	enthalpy above the lowest of these (kcal/mol)
C=Cc1ccc(C#Cc2nncnc2C(C)(C)C)cn1	59.7
C(#C[C@@H]1NCC[C@@H]1/N=C/c1cc[nH]n1)c1ccccc1	50.4
CNc1ccc(C#C[C@@H]2Cc3cncnc3CN2)cc1	29.8
N#Cc1nncnc1Cc1ccc2c(c1)CCCCC2	15.5
CN(c1ccccc1)c1cc(Cc2cnccn2)c[nH]1	7.2
CNc1ccc(/C=N/c2cccc(CN)c2)cc1C#N	0.0

### C4H7F3O3S (±0.2 kcal/mol)

isomer	enthalpy above the lowest of these (kcal/mol)
O[C@@H](CS)[C@@H](O)OC(F)(F)F	0.2
O[C@H](CS)[C@@H](O)OC(F)(F)F	0.0

### C3H5BF3NO4 (±0.5 kcal/mol)

isomer	enthalpy above the lowest of these (kcal/mol)
O=N[C@@H](COC(F)(F)F)B(O)O	15.7
O=N[C@@H](CB(O)O)OC(F)(F)F	14.2
O/N=C(/COC(F)(F)F)B(O)O	0.0